Computed enthalpies of homolysis (gas phase, 298.15 K, ±0.02 eV):

**C#CCC(=O)c1ccccc1**

{"bond": "C-C", "radicals_formed": "C#C[CH2] + O=[C]c1ccccc1", "enthalpy_of_homolysis_ev": 3.093}
{"bond": "C-H", "radicals_formed": "C#C[CH]C(=O)c1ccccc1 + [H]", "enthalpy_of_homolysis_ev": 3.709}
{"bond": "C-C", "radicals_formed": "C#CC[C]=O + [c]1ccccc1", "enthalpy_of_homolysis_ev": 4.279}
{"bond": "C-H", "radicals_formed": "C#CCC(=O)c1[c]cccc1 + [H]", "enthalpy_of_homolysis_ev": 4.862}
{"bond": "C-H", "radicals_formed": "C#CCC(=O)c1c[c]ccc1 + [H]", "enthalpy_of_homolysis_ev": 4.892}
{"bond": "C-H", "radicals_formed": "C#CCC(=O)c1cc[c]cc1 + [H]", "enthalpy_of_homolysis_ev": 4.892}
{"bond": "C-C", "radicals_formed": "[C]#C + [CH2]C(=O)c1ccccc1", "enthalpy_of_homolysis_ev": 5.110}
{"bond": "C-H", "radicals_formed": "[C]#CCC(=O)c1ccccc1 + [H]", "enthalpy_of_homolysis_ev": 5.798}

**C#Cc1cccc(C(=O)CBr)c1**

{"bond": "C-Br", "radicals_formed": "C#Cc1cccc(C([CH2])=O)c1 + [Br]", "enthalpy_of_homolysis_ev": 2.705}
{"bond": "C-C", "radicals_formed": "C#Cc1cccc([C]=O)c1 + [CH2]Br", "enthalpy_of_homolysis_ev": 3.535}
{"bond": "C-H", "radicals_formed": "C#Cc1cccc(C(=O)[CH]Br)c1 + [H]", "enthalpy_of_homolysis_ev": 3.980}
{"bond": "C-C", "radicals_formed": "C#Cc1c[c]ccc1 + O=[C]CBr", "enthalpy_of_homolysis_ev": 4.207}
{"bond": "C-H", "radicals_formed": "C#Cc1cc[c]c(C(=O)CBr)c1 + [H]", "enthalpy_of_homolysis_ev": 4.879}
{"bond": "C-H", "radicals_formed": "C#Cc1c[c]cc(C(=O)CBr)c1 + [H]", "enthalpy_of_homolysis_ev": 4.907}
{"bond": "C-H", "radicals_formed": "C#Cc1[c]c(C(=O)CBr)ccc1 + [H]", "enthalpy_of_homolysis_ev": 4.909}
{"bond": "C-H", "radicals_formed": "C#Cc1[c]ccc(C(=O)CBr)c1 + [H]", "enthalpy_of_homolysis_ev": 4.952}
{"bond": "C-H", "radicals_formed": "[C]#Cc1cccc(C(=O)CBr)c1 + [H]", "enthalpy_of_homolysis_ev": 5.706}
{"bond": "C-C", "radicals_formed": "[C]#C + O=C(CBr)c1c[c]ccc1", "enthalpy_of_homolysis_ev": 6.052}

**C#Cc1cccc(C(=O)CC(=O)O)c1**

{"bond": "C-C", "radicals_formed": "C#Cc1cccc([C]=O)c1 + [CH2]C(=O)O", "enthalpy_of_homolysis_ev": 3.411}
{"bond": "C-C", "radicals_formed": "C#Cc1cccc(C([CH2])=O)c1 + O=[C]O", "enthalpy_of_homolysis_ev": 3.691}
{"bond": "C-H", "radicals_formed": "C#Cc1cccc(C(=O)[CH]C(=O)O)c1 + [H]", "enthalpy_of_homolysis_ev": 3.963}
{"bond": "C-C", "radicals_formed": "C#Cc1c[c]ccc1 + O=[C]CC(=O)O", "enthalpy_of_homolysis_ev": 4.294}
{"bond": "C-O", "radicals_formed": "C#Cc1cccc(C(=O)C[C]=O)c1 + [OH]", "enthalpy_of_homolysis_ev": 4.745}
{"bond": "O-H", "radicals_formed": "C#Cc1cccc(C(=O)CC([O])=O)c1 + [H]", "enthalpy_of_homolysis_ev": 4.805}
{"bond": "C-H", "radicals_formed": "C#Cc1cc[c]c(C(=O)CC(=O)O)c1 + [H]", "enthalpy_of_homolysis_ev": 4.883}
{"bond": "C-H", "radicals_formed": "C#Cc1[c]c(C(=O)CC(=O)O)ccc1 + [H]", "enthalpy_of_homolysis_ev": 4.916}
{"bond": "C-H", "radicals_formed": "C#Cc1c[c]cc(C(=O)CC(=O)O)c1 + [H]", "enthalpy_of_homolysis_ev": 4.916}
{"bond": "C-H", "radicals_formed": "C#Cc1[c]ccc(C(=O)CC(=O)O)c1 + [H]", "enthalpy_of_homolysis_ev": 4.959}
{"bond": "C-H", "radicals_formed": "[C]#Cc1cccc(C(=O)CC(=O)O)c1 + [H]", "enthalpy_of_homolysis_ev": 5.729}
{"bond": "C-C", "radicals_formed": "[C]#C + O=C(O)CC(=O)c1c[c]ccc1", "enthalpy_of_homolysis_ev": 6.050}

**C#Cc1cccc(C(=O)CC(C)=O)c1**

{"bond": "C-C", "radicals_formed": "C#Cc1cccc(C([CH2])=O)c1 + C[C]=O", "enthalpy_of_homolysis_ev": 3.351}
{"bond": "C-C", "radicals_formed": "C#Cc1cccc([C]=O)c1 + [CH2]C(C)=O", "enthalpy_of_homolysis_ev": 3.389}
{"bond": "C-C", "radicals_formed": "C#Cc1cccc(C(=O)C[C]=O)c1 + [CH3]", "enthalpy_of_homolysis_ev": 3.730}
{"bond": "C-H", "radicals_formed": "C#Cc1cccc(C(=O)[CH]C(C)=O)c1 + [H]", "enthalpy_of_homolysis_ev": 4.001}
{"bond": "C-H", "radicals_formed": "C#Cc1cccc(C(=O)CC([CH2])=O)c1 + [H]", "enthalpy_of_homolysis_ev": 4.162}
{"bond": "C-C", "radicals_formed": "C#Cc1c[c]ccc1 + CC(=O)C[C]=O", "enthalpy_of_homolysis_ev": 4.284}
{"bond": "C-H", "radicals_formed": "C#Cc1c[c]cc(C(=O)CC(C)=O)c1 + [H]", "enthalpy_of_homolysis_ev": 4.905}
{"bond": "C-H", "radicals_formed": "C#Cc1cc[c]c(C(=O)CC(C)=O)c1 + [H]", "enthalpy_of_homolysis_ev": 4.907}
{"bond": "C-H", "radicals_formed": "C#Cc1[c]c(C(=O)CC(C)=O)ccc1 + [H]", "enthalpy_of_homolysis_ev": 4.946}
{"bond": "C-H", "radicals_formed": "C#Cc1[c]ccc(C(=O)CC(C)=O)c1 + [H]", "enthalpy_of_homolysis_ev": 4.948}
{"bond": "C-H", "radicals_formed": "[C]#Cc1cccc(C(=O)CC(C)=O)c1 + [H]", "enthalpy_of_homolysis_ev": 5.705}
{"bond": "C-C", "radicals_formed": "[C]#C + CC(=O)CC(=O)c1c[c]ccc1", "enthalpy_of_homolysis_ev": 6.042}